**Conformers, computed (isolated molecules, atoms numbered as in the SMILES, hydrogens last, machine-learned potential, ±0.1 kcal/mol)**

FC(F)(F)[C@H]1CC[C@@H]1Cl:

conformer: shape, energy above the lowest (kcal/mol)
1: F1-C2-C5-C6 -52°, 0.00
2: F1-C2-C5-C6 -49°, 1.69

CNCOc1nnno1:

1: C1-N2-C3-O4 -60°; N2-C3-O4-C5 -67°; C3-O4-C5-N6 1°, 0.00
2: C1-N2-C3-O4 64°; N2-C3-O4-C5 -177°; C3-O4-C5-N6 0°, 1.75
3: C1-N2-C3-O4 59°; N2-C3-O4-C5 70°; C3-O4-C5-N6 -177°, 3.50
4: C1-N2-C3-O4 -63°; N2-C3-O4-C5 178°; C3-O4-C5-N6 179°, 4.36

OC[C@H](CCC[C@H]1CCCCNCC1)c1ccccc1:

1: H21-O1-C2-C3 62°; O1-C2-C3-C4 65°; C2-C3-C4-C5 -179°; C3-C4-C5-C6 -62°; C4-C5-C6-C7 89°, 0.00
2: H21-O1-C2-C3 -67°; O1-C2-C3-C4 -58°; C2-C3-C4-C5 -175°; C3-C4-C5-C6 -55°; C4-C5-C6-C7 -174°, 0.32
3: H21-O1-C2-C3 -56°; O1-C2-C3-C4 -175°; C2-C3-C4-C5 176°; C3-C4-C5-C6 177°; C4-C5-C6-C7 59°, 0.62
4: H21-O1-C2-C3 -56°; O1-C2-C3-C4 -174°; C2-C3-C4-C5 -68°; C3-C4-C5-C6 179°; C4-C5-C6-C7 -179°, 0.84
5: H21-O1-C2-C3 -56°; O1-C2-C3-C4 -173°; C2-C3-C4-C5 -63°; C3-C4-C5-C6 -175°; C4-C5-C6-C7 -170°, 1.20

OC[C@H](CCC[C@@H]1CCCCNCC1)c1ccccc1:

1: H21-O1-C2-C3 -56°; O1-C2-C3-C4 -176°; C2-C3-C4-C5 176°; C3-C4-C5-C6 -176°; C4-C5-C6-C7 -57°, 0.00
2: H21-O1-C2-C3 -56°; O1-C2-C3-C4 -176°; C2-C3-C4-C5 172°; C3-C4-C5-C6 177°; C4-C5-C6-C7 176°, 0.45
3: H21-O1-C2-C3 58°; O1-C2-C3-C4 179°; C2-C3-C4-C5 150°; C3-C4-C5-C6 61°; C4-C5-C6-C7 60°, 0.52
4: H21-O1-C2-C3 -69°; O1-C2-C3-C4 -59°; C2-C3-C4-C5 175°; C3-C4-C5-C6 -177°; C4-C5-C6-C7 -172°, 1.56
5: H21-O1-C2-C3 64°; O1-C2-C3-C4 59°; C2-C3-C4-C5 59°; C3-C4-C5-C6 59°; C4-C5-C6-C7 169°, 2.24

FC(F)(F)CC=C=Cc1cccs1:

1: F1-C2-C5-C6 -58°; C2-C5-C6-C7 -117°; C7-C8-C9-C10 179°, 0.00
2: F1-C2-C5-C6 -177°; C2-C5-C6-C7 -118°; C7-C8-C9-C10 180°, 0.00
3: F1-C2-C5-C6 -61°; C2-C5-C6-C7 112°; C7-C8-C9-C10 7°, 0.63
4: F1-C2-C5-C6 62°; C2-C5-C6-C7 -115°; C7-C8-C9-C10 -7°, 0.63
5: F1-C2-C5-C6 -177°; C2-C5-C6-C7 -116°; C7-C8-C9-C10 4°, 1.03